# Computed molecules in contact (gas phase, best geometry found, against the relaxed molecules far apart, ±0.1 kcal/mol)

| pair | energy gained on contact (kcal/mol) | closest contact |
| --- | --- | --- |
| [SiH3]C1CCC1 with OC=O | 3.1 | H···H 1.93 Å |
| CC#C[N+](=O)[O-] with dimethyl ether, COC | 4.7 | H···O 2.43 Å |
| CO[C@@H](Br)CO with acetaldehyde, CC=O | 5.5 | H···O 1.96 Å |
| O=CCCCBr with aniline, Nc1ccccc1 | 6.5 | O···H 2.63 Å |